# Vibrations of COC(=O)CC(=O)c1cccc(C2CC2)c1, C13H14O3 (calculated, isolated molecules, harmonic)

Frequencies (harmonic, cm-1): 22, 37, 63, 66, 80, 123, 129, 160, 177, 184, 222, 293, 310, 346, 392, 412, 420, 464, 525, 553, 596, 632, 665, 697, 705, 784, 797, 819, 832, 868, 886, 906, 931, 936, 947, 978, 996, 1015, 1040, 1054, 1068, 1079, 1090, 1115, 1132, 1176, 1185, 1187, 1192, 1208, 1221, 1229, 1256, 1313, 1317, 1350, 1361, 1420, 1456, 1473, 1477, 1481, 1497, 1508, 1510, 1532, 1633, 1653, 1745, 1808, 3066, 3071, 3130, 3146, 3149, 3150, 3172, 3177, 3181, 3193, 3194, 3209, 3233, 3246
Zero-point energy: 153.0 kcal/mol
Entropy at 298.15 K (vibrations below 60 cm^-1 counted as 60): 523.6 J/(mol K)
Rotational constants (GHz): 1.124, 0.238, 0.209